## Tautomers, computed (gas phase, 298.15 K, from a machine-learned potential, ±2 kJ/mol)

tautomer A: tautomer B; ΔH (A to B) (kJ/mol); ΔG (A to B) (kJ/mol); B at equilibrium (%)
- CN(C)C1=C(O)OC(=C(O)O)C1: CN(C)C1CC(C(=O)O)OC1=O; -192.6; -182.3; >99
- CN(C)C1CC(=C(O)O)OC1=O: CN(C)C1CC(C(=O)O)OC1=O; -102.0; -94.4; >99
- CN(C)C1=C(O)OC(C(=O)O)C1: CN(C)C1CC(C(=O)O)OC1=O; -89.9; -85.5; >99
- CN(C)C1CC(C(F)(F)F)=C(O)O1: CN(C)C1CC(C(F)(F)F)C(=O)O1; -77.1; -76.8; >99
- CN(C)C1=C(O)OC(C(=N)O)C1: CN(C)C1CC(C(N)=O)OC1=O; -142.5; -141.7; >99
- CN(C)C1CC(=C(N)O)OC1=O: CN(C)C1CC(C(N)=O)OC1=O; -105.0; -104.7; >99
- CN(C)C1CC(C(=N)O)OC1=O: CN(C)C1CC(C(N)=O)OC1=O; -53.1; -53.8; >99
- CN(C)C1=C(O)OC(C(N)=O)C1: CN(C)C1CC(C(N)=O)OC1=O; -88.2; -86.2; >99
- CN(C)C1=C(O)OC(C2CC2)C1: CN(C)C1CC(C2CC2)OC1=O; -94.0; -91.7; >99
- CN(C)C1CC(C=O)=C(O)O1: CN(C)C1CC(C=O)C(=O)O1; -27.3; -30.7; >99
- CN(C)C1CC(=CO)C(=O)O1: CN(C)C1CC(C=O)C(=O)O1; 6.4; 3.0; 23
- CN(C)C1CC(=CO)OC1=O: CN(C)C1CC(C=O)OC1=O; -27.0; -25.4; >99
- CN(C)C1=C(O)OC(=CO)C1: CN(C)C1CC(C=O)OC1=O; -117.9; -112.9; >99
- CN(C)C1=C(O)OC(C=O)C1: CN(C)C1CC(C=O)OC1=O; -93.4; -87.9; >99
- CN(C)C1CC(CN)=C(O)O1: CN(C)C1CC(CN)C(=O)O1; -101.5; -102.6; >99
- CN(C)C1=C(O)OC(CN)C1: CN(C)C1CC(CN)OC1=O; -95.2; -92.0; >99
- CN(C)C1CC(CO)=C(O)O1: CN(C)C1CC(CO)C(=O)O1; -100.8; -96.7; >99
- CN(C)C1=C(O)OC(CO)C1: CN(C)C1CC(CO)OC1=O; -92.4; -90.1; >99
- CN(C)C1CC(Cl)=C(O)O1: CN(C)C1CC(Cl)C(=O)O1; -90.1; -90.5; >99
- CN(C)C1CC(F)=C(O)O1: CN(C)C1CC(F)C(=O)O1; -111.8; -110.1; >99